Calculated vibrations of C=CC[C@H]1C(=O)NC(=O)[C@@H]1c1ccc(C#N)cc1, C14H12N2O2 (isolated molecules, harmonic)

Vibrational wavenumbers, cm⁻¹: 23, 25, 48, 73, 74, 110, 128, 134, 157, 203, 221, 276, 285, 378, 402, 406, 425, 459, 511, 522, 550, 557, 610, 626, 639, 651, 660, 691, 742, 765, 772, 835, 844, 853, 877, 919, 935, 947, 964, 977, 988, 1029, 1041, 1054, 1089, 1130, 1170, 1184, 1201, 1206, 1223, 1228, 1258, 1287, 1317, 1318, 1324, 1340, 1348, 1370, 1377, 1385, 1448, 1459, 1484, 1550, 1613, 1662, 1693, 1803, 1844, 2282, 3035, 3044, 3049, 3095, 3139, 3152, 3181, 3183, 3211, 3212, 3236, 3619
Zero-point energy: 610.9 kJ/mol
Entropy at 298.15 K (vibrations below 60 cm^-1 counted as 60): 536.5 J/(mol K)
Rotational constants (GHz): 0.777, 0.239, 0.208